A relaxed molecule: calculated positions (bohr); atoms in the order of the SMILES, hydrogens last

**FC(F)(F)O/C=C/[C@@H]1C[C@@H]1c1ccco1**

Angles: F1–C2–F3 107°, F1–C2–F4 109°, F1–C2–O5 112°, F3–C2–F4 109°, F3–C2–O5 112°, F4–C2–O5 108°, C2–O5–C6 116°, O5–C6–C7 119°, C6–C7–C8 124°, C7–C8–C9 122°, C7–C8–C10 120°, C9–C8–C10 60°, C8–C9–C10 61°, C8–C10–C9 59°, C8–C10–C11 119°, C9–C10–C11 118°, C10–C11–C12 134°, C10–C11–O15 116°, C12–C11–O15 110°, C11–C12–C13 106°, C12–C13–C14 106°, C13–C14–O15 111°, C11–O15–C14 107°

atom x y z
F1 8.120 0.216 -1.299
C2 6.778 -1.465 0.023
F3 6.373 -0.445 2.295
F4 8.145 -3.525 0.310
O5 4.618 -2.106 -1.147
C6 2.945 -0.134 -1.593
C7 0.822 -0.583 -2.845
C8 -1.118 1.360 -3.341
C9 -1.338 3.713 -1.776
C10 -3.317 1.696 -1.518
C11 -3.384 0.202 0.813
C12 -2.654 0.654 3.231
C13 -3.178 -1.607 4.628
C14 -4.185 -3.253 2.949
O15 -4.326 -2.192 0.611
H16 3.498 1.684 -0.854
H17 0.461 -2.485 -3.509
H18 -1.644 1.552 -5.308
H19 -1.854 5.445 -2.718
H20 -0.056 3.940 -0.206
H21 -5.130 2.052 -2.389
H22 -1.856 2.386 3.934
H23 -2.847 -1.951 6.601
H24 -4.869 -5.157 3.102